**Interaction energies of CC(=O)O and N#Cc1ccccc1, H···N (calculated, isolated molecules, molecules kept rigid in the shapes that they have in contact, zero with the same shapes far apart, from a machine-learned potential, ±0.4 kJ/mol)**

distance (Å): interaction energy (kJ/mol)
1.52: -15.1
1.72: -34.4
1.92: -38.6
2.12: -36.4
2.32: -31.9
2.62: -24.7
2.92: -18.7
3.42: -11.8
3.92: -7.6
4.92: -3.6
5.92: -1.9
7.92: -0.8